# Computed molecules in contact (isolated molecules, best geometry found, against the relaxed molecules far apart, from a machine-learned potential, ±0.004 eV)

pair	binding energy (eV)	closest contact
c1cc[nH]c1 with FF	0.073	C···F 2.87 Å
O=C(O)CCS with CO	0.438	H···O 1.75 Å
C[N+](C)(C)C with COC	0.494	H···O 2.30 Å